Calculated heats of reaction (isolated molecules, 298.15 K, machine-learned potential, ±0.03 eV)

| reaction | reaction enthalpy (eV) | Gibbs energy of reaction (eV) |
| --- | --- | --- |
| CN(C)CN(C=O)CP(C)C + chlorine, ClCl -> CN(CCl)CN(C=O)CP(C)C + hydrogen chloride, Cl | -1.408 | -1.370 |
| CN(C)CN(C=O)CP(C)C + water, O -> CN(C)CNCP(C)C + formic acid, O=CO | 0.435 | 0.366 |
| CN(C)CN(C=O)CP(C)C + chlorine, ClCl -> CN(C)CN(C=O)C(Cl)P(C)C + hydrogen chloride, Cl | -1.288 | -1.237 |
| CN(C)CN(C=O)CP(C)C + hydrogen peroxide, OO -> CN(C)CN(CP(C)C)C(=O)O + water, O | -3.517 | -3.454 |
| CN(C=O)CBr + chlorine, ClCl -> O=CN(CCl)CBr + hydrogen chloride, Cl | -1.221 | -1.189 |
| CN(C=O)CBr + hydrogen chloride, Cl -> CN(C=O)CCl + hydrogen bromide, Br | 0.098 | 0.096 |
| CN(C=O)CBr + ammonia, N -> CN(C=O)CN + hydrogen bromide, Br | 0.136 | 0.164 |
| CN(C=O)CBr + water, O -> CNCBr + formic acid, O=CO | 0.178 | 0.137 |
| CN(C=O)CC(=O)O -> N,N-dimethylformamide, CN(C)C=O + carbon dioxide, O=C=O | -0.303 | -0.776 |
| CN(C=O)CC(=O)O + hydrogen peroxide, OO -> CN(CC(=O)O)C(=O)O + water, O | -3.564 | -3.509 |
| CN(C=O)CC(=O)O + chlorine, ClCl -> O=CN(CCl)CC(=O)O + hydrogen chloride, Cl | -1.289 | -1.262 |
| CN(C=O)CC(=O)O + methane, C -> CCN(C)C=O + formic acid, O=CO | 0.351 | 0.258 |
| CN(C=O)CC(F)(F)F + hydrogen peroxide, OO -> CN(CC(F)(F)F)C(=O)O + water, O | -3.564 | -3.507 |
| CN(C=O)CC(F)(F)F + chlorine, ClCl -> O=CN(CCl)CC(F)(F)F + hydrogen chloride, Cl | -1.281 | -1.248 |
| CN(C=O)CC(F)(F)F + water, O -> CNCC(F)(F)F + formic acid, O=CO | 0.316 | 0.261 |
| CN(C=O)CC(F)(F)F + methane, C -> CCN(C)C=O + fluoroform, FC(F)F | 0.279 | 0.196 |